Heats of reaction (computed, gas phase, 298.15 K, ±0.9 kcal/mol)

reaction	type	heat of reaction (kcal/mol)	Gibbs energy of reaction (kcal/mol)	log10 K
CN(CC#N)CS(=O)(=O)c1cc(F)cnn1 + chlorine, ClCl = CN(CC#N)CS(=O)(=O)c1nncc(F)c1Cl + hydrogen chloride, Cl	chlorination of the aromatic ring	-21.4	-20.7	15.2
CN(CC#N)CS(=O)(=O)c1cc(F)cnn1 + chlorine, ClCl = CN(CC#N)CS(=O)(=O)c1cc(F)c(Cl)nn1 + hydrogen chloride, Cl	chlorination of the aromatic ring	-26.4	-25.7	18.9
CN(CC#N)CS(=O)(=O)c1cc(F)cnn1 + chlorine, ClCl = CN(CC#N)C(Cl)S(=O)(=O)c1cc(F)cnn1 + hydrogen chloride, Cl	chlorination of a saturated carbon	-25.1	-24.4	17.9
CN(CC#N)CS(=O)(=O)c1cc(F)cnn1 + methane, C = acetonitrile, CC#N + CN(C)CS(=O)(=O)c1cc(F)cnn1	exchange of groups with methane	1.8	0.3	-0.2